## Computed bond strengths (gas phase, 298.15 K, from a machine-learned potential, ±0.5 kcal/mol)

### C#CC(Br)NC(=O)c1ccccc1

{"bond": "C-Br", "radicals_formed": "C#C[CH]NC(=O)c1ccccc1 + bromine atom, [Br]", "bond_dissociation_enthalpy_kcal_per_mol": 51.2}
{"bond": "C-N", "radicals_formed": "C#C[CH]Br + [NH]C(=O)c1ccccc1", "bond_dissociation_enthalpy_kcal_per_mol": 82.2}
{"bond": "C-H", "radicals_formed": "C#C[C](Br)NC(=O)c1ccccc1 + hydrogen atom, [H]", "bond_dissociation_enthalpy_kcal_per_mol": 88.5}
{"bond": "C-N", "radicals_formed": "C#CC([NH])Br + O=[C]c1ccccc1", "bond_dissociation_enthalpy_kcal_per_mol": 96.0}
{"bond": "C-C", "radicals_formed": "C#CC(Br)N[C]=O + phenyl radical, [c]1ccccc1", "bond_dissociation_enthalpy_kcal_per_mol": 103.0}
{"bond": "N-H", "radicals_formed": "C#CC(Br)[N]C(=O)c1ccccc1 + hydrogen atom, [H]", "bond_dissociation_enthalpy_kcal_per_mol": 107.4}
{"bond": "C-H", "radicals_formed": "C#CC(Br)NC(=O)c1[c]cccc1 + hydrogen atom, [H]", "bond_dissociation_enthalpy_kcal_per_mol": 111.0}
{"bond": "C-H", "radicals_formed": "C#CC(Br)NC(=O)c1cc[c]cc1 + hydrogen atom, [H]", "bond_dissociation_enthalpy_kcal_per_mol": 113.0}
{"bond": "C-H", "radicals_formed": "C#CC(Br)NC(=O)c1c[c]ccc1 + hydrogen atom, [H]", "bond_dissociation_enthalpy_kcal_per_mol": 113.1}
{"bond": "C-C", "radicals_formed": "[C]#C + O=C(N[CH]Br)c1ccccc1", "bond_dissociation_enthalpy_kcal_per_mol": 116.7}
{"bond": "C-H", "radicals_formed": "[C]#CC(Br)NC(=O)c1ccccc1 + hydrogen atom, [H]", "bond_dissociation_enthalpy_kcal_per_mol": 134.0}

### FC(F)C1CC=CCC1

{"bond": "C-H", "radicals_formed": "FC(F)C1C[CH]C=CC1 + hydrogen atom, [H]", "bond_dissociation_enthalpy_kcal_per_mol": 84.2}
{"bond": "C-H", "radicals_formed": "FC(F)C1[CH]C=CCC1 + hydrogen atom, [H]", "bond_dissociation_enthalpy_kcal_per_mol": 84.5}
{"bond": "C-C", "radicals_formed": "F[CH]F + [CH]1CC=CCC1", "bond_dissociation_enthalpy_kcal_per_mol": 95.3}
{"bond": "C-H", "radicals_formed": "FC(F)[C]1CC=CCC1 + hydrogen atom, [H]", "bond_dissociation_enthalpy_kcal_per_mol": 98.8}
{"bond": "C-H", "radicals_formed": "FC(F)C1[CH]CC=CC1 + hydrogen atom, [H]", "bond_dissociation_enthalpy_kcal_per_mol": 99.4}
{"bond": "C-H", "radicals_formed": "F[C](F)C1CC=CCC1 + hydrogen atom, [H]", "bond_dissociation_enthalpy_kcal_per_mol": 101.3}
{"bond": "C-H", "radicals_formed": "FC(F)C1CC=[C]CC1 + hydrogen atom, [H]", "bond_dissociation_enthalpy_kcal_per_mol": 109.9}
{"bond": "C-H", "radicals_formed": "FC(F)C1C[C]=CCC1 + hydrogen atom, [H]", "bond_dissociation_enthalpy_kcal_per_mol": 109.9}
{"bond": "C-F", "radicals_formed": "fluorine atom, [F] + F[CH]C1CC=CCC1", "bond_dissociation_enthalpy_kcal_per_mol": 121.8}